# Tautomeric equilibria, computed (gas phase, 298.15 K, machine-learned potential, ±0.6 kcal/mol)

tautomer A                 tautomer B                    ΔH (A to B) (kcal/mol)  ΔG (A to B) (kcal/mol)
CC(C)(C)c1c(O)cccc1C(N)=O  CC(C)(C)C1C(=O)C=CC=C1C(=N)O  20.8                    21.5
CC(C)(C)c1c(O)cccc1C(N)=O  CC(C)(C)c1c(O)cccc1C(=N)O     11.8                    12.5
CC(C)(C)c1c(O)cccc1C(N)=O  CC(C)(C)C1C(=O)C=CC=C1C(N)=O  9.1                     9.5